Dissociation curves, computed (isolated molecules, molecules kept rigid in the shapes that they have in contact, zero with the same shapes far apart, machine-learned potential, ±0.1 kcal/mol):

**CSSCF and bromomethane (CBr), S···Br**

distance (Å)	interaction energy (kcal/mol)
3.70	-1.9
3.90	-3.2
4.10	-3.5
4.30	-3.3
4.50	-2.9
4.80	-2.3
5.10	-1.8
5.60	-1.1
6.10	-0.7
7.10	-0.3
8.10	-0.2
10.10	-0.1

**CCC=N and benzene (c1ccccc1), N···C**

distance (Å)	interaction energy (kcal/mol)
2.97	-2.0
3.17	-3.6
3.37	-3.9
3.57	-3.7
3.77	-3.3
4.07	-2.6
4.37	-1.9
4.87	-1.2
5.37	-0.8
6.37	-0.3
7.37	-0.2
9.37	-0.1

**PCS and acetonitrile (CC#N), P···C**

distance (Å)	interaction energy (kcal/mol)
3.18	-3.5
3.38	-5.0
3.58	-5.4
3.78	-5.1
3.98	-4.6
4.28	-3.8
4.58	-2.9
5.08	-1.9
5.58	-1.3
6.58	-0.6
7.58	-0.3
9.58	-0.1